Computed heats of reaction (gas phase, 298.15 K, machine-learned potential, ±0.7 kcal/mol)

reaction	type	reaction enthalpy (kcal/mol)	Gibbs energy of reaction (kcal/mol)
CSC1COCS1 + hydrogen peroxide, OO → CSC1COCS1=O + water, O	oxidation of the sulfur atom with hydrogen peroxide	-50.6	-49.6
CSC1COCS1 + hydrogen peroxide, OO → CS(=O)C1COCS1 + water, O	oxidation of the sulfur atom with hydrogen peroxide	-53.3	-51.9
CSC1COCS1 + chlorine, ClCl → ClCSC1COCS1 + hydrogen chloride, Cl	chlorination of a saturated carbon	-26.9	-26.4
CSC1COCS1 + chlorine, ClCl → CSC1COC(Cl)S1 + hydrogen chloride, Cl	chlorination of a saturated carbon	-32.1	-31.5
O=[N+]([O-])c1cccc(C2CC2)c1 + 3 hydrogen, [H][H] → Nc1cccc(C2CC2)c1 + 2 water, O	reduction of the nitro group with hydrogen	-108.6	-105.4
O=[N+]([O-])c1cccc(C2CC2)c1 + chlorine, ClCl → O=[N+]([O-])c1cccc(C2(Cl)CC2)c1 + hydrogen chloride, Cl	chlorination of a saturated carbon	-27.2	-26.5
O=[N+]([O-])c1cccc(C2CC2)c1 + hydrogen, [H][H] → CC(C)c1cccc([N+](=O)[O-])c1	opening of the three-membered ring with hydrogen	-36.5	-28.6
O=[N+]([O-])c1cccc(C2CC2)c1 + nitric acid, O[N+](=O)[O-] → O=[N+]([O-])c1cccc(C2CC2)c1[N+](=O)[O-] + water, O	nitration of the aromatic ring with nitric acid	-18.9	-17.4
O=[N+]([O-])c1cccc(C2CC2)c1 + nitric acid, O[N+](=O)[O-] → O=[N+]([O-])c1cc(C2CC2)cc([N+](=O)[O-])c1 + water, O	nitration of the aromatic ring with nitric acid	-28.0	-26.6
O=[N+]([O-])c1cccc(C2CC2)c1 + chlorine, ClCl → O=[N+]([O-])c1cc(C2CC2)ccc1Cl + hydrogen chloride, Cl	chlorination of the aromatic ring	-22.2	-21.7
O=[N+]([O-])c1cccc(C2CC2)c1 + hydrogen, [H][H] → CCCc1cccc([N+](=O)[O-])c1	opening of the three-membered ring with hydrogen	-35.6	-28.0
O=[N+]([O-])c1cccc(C2CC2)c1 + chlorine, ClCl → O=[N+]([O-])c1cccc(C2CC2Cl)c1 + hydrogen chloride, Cl	chlorination of a saturated carbon	-27.5	-26.9
O=[N+]([O-])C1C=CCC=C1 + bromine, BrBr → O=[N+]([O-])C1C=CCC(Br)C1Br	addition of bromine to the C=C bond	-25.9	-13.7
O=[N+]([O-])C1C=CCC=C1 + hydrogen, [H][H] → O=[N+]([O-])C1C=CCCC1	hydrogenation of the C=C bond	-28.0	-18.8
O=[N+]([O-])C1C=CCC=C1 + chlorine, ClCl → O=[N+]([O-])C1(Cl)C=CCC=C1 + hydrogen chloride, Cl	chlorination of a saturated carbon	-26.8	-25.9
O=[N+]([O-])C1C=CCC=C1 + hydrogen bromide, Br → O=[N+]([O-])C1C=CCCC1Br	addition of hydrogen bromide to the C=C bond	-15.3	-4.1
O=[N+]([O-])C1C=CCC=C1 + 3 hydrogen, [H][H] → NC1C=CCC=C1 + 2 water, O	reduction of the nitro group with hydrogen	-104.2	-100.6
O=[N+]([O-])C1C=CCC=C1 + hydrogen chloride, Cl → O=[N+]([O-])C1C=CCCC1Cl	addition of hydrogen chloride to the C=C bond	-13.5	-2.3
O=[N+]([O-])C1C=CCC=C1 + chlorine, ClCl → O=[N+]([O-])C1C=CC(Cl)C=C1 + hydrogen chloride, Cl	chlorination of a saturated carbon	-28.0	-27.4
O=[N+]([O-])C1C=CCC=C1 + water, O → O=[N+]([O-])C1C=CCC(O)C1	addition of water to the C=C bond	-10.3	1.6
CC(=O)NCOC(=O)CC(C)(C)C + methane, C → CC(=O)NCOC(C)=O + neopentane, CC(C)(C)C	exchange of groups with methane	2.0	0.0
CC(=O)NCOC(=O)CC(C)(C)C + water, O → CC(=O)NCO + CC(C)(C)CC(=O)O	hydrolysis of the C(=O)-O bond	3.2	1.2
CC(=O)NCOC(=O)CC(C)(C)C + chlorine, ClCl → CC(=O)NC(Cl)OC(=O)CC(C)(C)C + hydrogen chloride, Cl	chlorination of a saturated carbon	-26.7	-26.4
CC(=O)NCOC(=O)CC(C)(C)C + methane, C → ethane, CC + CC(=O)NCOC(=O)CC(C)C	exchange of groups with methane	4.7	3.1
CC(=O)NCOC(=O)CC(C)(C)C + water, O → acetic acid, CC(=O)O + CC(C)(C)CC(=O)OCN	hydrolysis of the C(=O)-N bond	4.9	2.8
CC(=O)NCOC(=O)CC(C)(C)C + chlorine, ClCl → CC(=O)NCOC(=O)CC(C)(C)CCl + hydrogen chloride, Cl	chlorination of a saturated carbon	-28.7	-27.8